Electron affinities of radicals, calculated (isolated molecules, 298.15 K, ±0.019 eV):

radical: anion, electron affinity (eV)
- [O]CC(Cl)[N+](=O)[O-]: O=[N+]([O-])C(Cl)C[O-], 2.926